Conformers, calculated (isolated molecules, atoms numbered as in the SMILES, hydrogens last, ±0.1 kcal/mol)

CO[C@@](O)(CCC#N)B(O)O:

{"conformer": "1", "shape": "C1-O2-C3-O4 66°; O2-C3-O4-H15 62°; O2-C3-C5-C6 -44°; C3-C5-C6-C7 -59°; O2-C3-B9-O10 -62°; hydrogen bond O11-H···O4 2.10 Å", "relative_energy_kcal_per_mol": 0.00}
{"conformer": "2", "shape": "C1-O2-C3-O4 67°; O2-C3-O4-H15 62°; O2-C3-C5-C6 55°; C3-C5-C6-C7 -180°; O2-C3-B9-O10 -57°; hydrogen bond O11-H···O4 2.11 Å", "relative_energy_kcal_per_mol": 0.81}
{"conformer": "3", "shape": "C1-O2-C3-O4 57°; O2-C3-O4-H15 66°; O2-C3-C5-C6 -45°; C3-C5-C6-C7 -59°; O2-C3-B9-O10 -42°; hydrogen bond O11-H···O4 2.19 Å", "relative_energy_kcal_per_mol": 1.71}

CC(=O)O[C@@H]1CCC[C@@H](F)N1:

{"conformer": "1", "shape": "C1-C2-O4-C5 178°; C2-O4-C5-C6 -171°; O4 on C5 equatorial; F10 on C9 axial; hydrogen bond N11-H···O3 2.26 Å", "relative_energy_kcal_per_mol": 0.00}
{"conformer": "2", "shape": "C1-C2-O4-C5 -179°; C2-O4-C5-C6 -82°; O4 on C5 equatorial; F10 on C9 axial", "relative_energy_kcal_per_mol": 1.56}
{"conformer": "3", "shape": "C1-C2-O4-C5 -178°; C2-O4-C5-C6 -172°", "relative_energy_kcal_per_mol": 2.25}
{"conformer": "4", "shape": "C1-C2-O4-C5 180°; C2-O4-C5-C6 -84°", "relative_energy_kcal_per_mol": 4.41}
{"conformer": "5", "shape": "C1-C2-O4-C5 177°; C2-O4-C5-C6 58°; O4 on C5 equatorial; F10 on C9 axial", "relative_energy_kcal_per_mol": 5.15}

CC(=O)O[C@@H]1CCC[C@H](F)N1:

{"conformer": "1", "shape": "C1-C2-O4-C5 179°; C2-O4-C5-C6 -168°; O4 on C5 equatorial; F10 on C9 equatorial", "relative_energy_kcal_per_mol": 0.00}
{"conformer": "2", "shape": "C1-C2-O4-C5 180°; C2-O4-C5-C6 -80°", "relative_energy_kcal_per_mol": 0.20}
{"conformer": "3", "shape": "C1-C2-O4-C5 -180°; C2-O4-C5-C6 -82°; O4 on C5 equatorial; F10 on C9 equatorial", "relative_energy_kcal_per_mol": 1.72}
{"conformer": "4", "shape": "C1-C2-O4-C5 180°; C2-O4-C5-C6 70°; O4 on C5 equatorial; F10 on C9 equatorial; hydrogen bond N11-H···O3 2.19 Å", "relative_energy_kcal_per_mol": 3.04}

CC(=O)N(C(=O)c1nnsn1)c1occ2cc(NN)ccc12:

{"conformer": "1", "shape": "C1-C2-N4-C5 -174°; C2-N4-C5-O6 -157°; N4-C5-C7-N8 52°; C2-N4-C12-O13 74°; C16-C17-N18-N19 -18°", "relative_energy_kcal_per_mol": 0.00}
{"conformer": "2", "shape": "C1-C2-N4-C5 11°; C2-N4-C5-O6 6°; N4-C5-C7-N8 -116°; C2-N4-C12-O13 76°; C16-C17-N18-N19 19°", "relative_energy_kcal_per_mol": 0.21}
{"conformer": "3", "shape": "C1-C2-N4-C5 -173°; C2-N4-C5-O6 -157°; N4-C5-C7-N8 52°; C2-N4-C12-O13 75°; C16-C17-N18-N19 -16°", "relative_energy_kcal_per_mol": 1.30}
{"conformer": "4", "shape": "C1-C2-N4-C5 -172°; C2-N4-C5-O6 -157°; N4-C5-C7-N8 50°; C2-N4-C12-O13 74°; C16-C17-N18-N19 137°", "relative_energy_kcal_per_mol": 2.05}
{"conformer": "5", "shape": "C1-C2-N4-C5 8°; C2-N4-C5-O6 5°; N4-C5-C7-N8 -116°; C2-N4-C12-O13 77°; C16-C17-N18-N19 -138°", "relative_energy_kcal_per_mol": 2.33}

FC(F)c1c(C(F)(F)F)cnc2c1NC[C@@H](Cl)CC2:

{"conformer": "1", "shape": "F1-C2-C4-C5 119°; C4-C5-C6-F7 59°", "relative_energy_kcal_per_mol": 0.00}
{"conformer": "2", "shape": "F1-C2-C4-C5 -60°; C4-C5-C6-F7 -40°", "relative_energy_kcal_per_mol": 3.81}
{"conformer": "3", "shape": "F1-C2-C4-C5 -82°; C4-C5-C6-F7 44°", "relative_energy_kcal_per_mol": 3.99}
{"conformer": "4", "shape": "F1-C2-C4-C5 59°; C4-C5-C6-F7 159°", "relative_energy_kcal_per_mol": 4.80}

C=Cc1ccc2cccnc2n1:

{"conformer": "1", "shape": "C1-C2-C3-C4 -180°", "relative_energy_kcal_per_mol": 0.00}
{"conformer": "2", "shape": "C1-C2-C3-C4 1°", "relative_energy_kcal_per_mol": 0.19}